Tautomeric equilibria (calculated, isolated molecules, 298.15 K, from a machine-learned potential, ±0.5 kcal/mol)

{"tautomer_a": "C=C(O)C1CNC(F)O1", "tautomer_b": "CC(=O)C1CNC(F)O1", "delta_h_a_to_b_kcal_per_mol": -9.5, "delta_g_a_to_b_kcal_per_mol": -10.1}
{"tautomer_a": "CC(O)=C1CNC(F)O1", "tautomer_b": "CC(=O)C1CNC(F)O1", "delta_h_a_to_b_kcal_per_mol": -9.9, "delta_g_a_to_b_kcal_per_mol": -9.9}
{"tautomer_a": "C=C(O)Oc1cccc(S(=O)(=O)NCC)c1", "tautomer_b": "CCNS(=O)(=O)c1cccc(OC(C)=O)c1", "delta_h_a_to_b_kcal_per_mol": -25.5, "delta_g_a_to_b_kcal_per_mol": -26.0}
{"tautomer_a": "OC(Cl)=C(O)OCC(F)(F)F", "tautomer_b": "O=C(OCC(F)(F)F)C(O)Cl", "delta_h_a_to_b_kcal_per_mol": -29.0, "delta_g_a_to_b_kcal_per_mol": -28.7}
{"tautomer_a": "O=C(Cl)C(O)OCC(F)(F)F", "tautomer_b": "O=C(OCC(F)(F)F)C(O)Cl", "delta_h_a_to_b_kcal_per_mol": -9.3, "delta_g_a_to_b_kcal_per_mol": -9.3}